# Reaction thermochemistry, computed (isolated molecules, 298.15 K, ±0.6 kcal/mol)

| reaction | type | reaction enthalpy (kcal/mol) |
| --- | --- | --- |
| CC(C)c1cocc1O + O[N+](=O)[O-] (nitric acid) ⇌ CC(C)c1c(O)coc1[N+](=O)[O-] + O (water) | nitration of the aromatic ring with nitric acid | -26.0 |
| CCc1ccoc1 + ClCl (chlorine) ⇌ ClCCc1ccoc1 + Cl (hydrogen chloride) | chlorination of a saturated carbon | -28.7 |
| CCc1cocc1C#N + ClCl (chlorine) ⇌ CCc1c(C#N)coc1Cl + Cl (hydrogen chloride) | chlorination of the aromatic ring | -26.3 |
| CCc1cocc1C=O + NO (hydroxylamine) ⇌ CCc1cocc1C=NO + O (water) | oxime formation | -12.4 |
| CCc1cocc1CN + ClCl (chlorine) ⇌ CCc1c(CN)coc1Cl + Cl (hydrogen chloride) | chlorination of the aromatic ring | -28.0 |
| CCc1cocc1N + ClCl (chlorine) ⇌ Nc1cocc1CCCl + Cl (hydrogen chloride) | chlorination of a saturated carbon | -29.5 |